**Enthalpies of isomers of C11H14FN3S, calculated (gas phase, 298.15 K, ±1.1 kJ/mol)**

isomer	enthalpy above the lowest of these (kJ/mol)
CC[C@H]1S[C@H]2CCC[C@@]2(F)c2cnnnc21	4
CC[C@H]1S[C@@H]2CCC[C@@]2(F)c2cnnnc21	19
CC[C@H]1S[C@@H]2CCC[C@]2(F)c2cnnnc21	0
CC[C@H]1S[C@H]2CCC[C@]2(F)c2cnnnc21	22